## Calculated bonds broken and formed (gas phase, 298.15 K, bond dissociation enthalpies in kJ/mol, ±3 kJ/mol)

FC(F)(F)c1ccc(C=C=CCCl)cc1 + ClCl (chlorine) -> Cl (hydrogen chloride) + FC(F)(F)c1ccc(C=C=CC(Cl)Cl)cc1; broken H-C in FC(F)(F)c1ccc(C=C=CCCl)cc1 364, Cl-Cl in ClCl (chlorine) 242; formed H-Cl in Cl (hydrogen chloride) 431, C-Cl in FC(F)(F)c1ccc(C=C=CC(Cl)Cl)cc1 284; ΔH 606 - 715 = -109 kJ/mol